# Conformers (computed, gas phase, atoms numbered as in the SMILES, hydrogens last, from a machine-learned potential, ±0.4 kJ/mol)

## CP(C)CC[SiH3]

conformer: shape | ΔE (kJ/mol)
1: C1-P2-C4-C5 -175°; P2-C4-C5-Si6 -178° | 0.00
2: C1-P2-C4-C5 -72°; P2-C4-C5-Si6 -57° | 3.01
3: C1-P2-C4-C5 -51°; P2-C4-C5-Si6 -180° | 3.17
4: C1-P2-C4-C5 90°; P2-C4-C5-Si6 -70° | 6.65
5: C1-P2-C4-C5 -44°; P2-C4-C5-Si6 105° | 11.95

## OOC/C=C\c1ccc(C(F)(F)F)cc1

1: H16-O1-O2-C3 -118°; O1-O2-C3-C4 -180°; O2-C3-C4-C5 93°; C4-C5-C6-C7 -37°; C8-C9-C10-F11 -19° | 0.00
2: H16-O1-O2-C3 118°; O1-O2-C3-C4 179°; O2-C3-C4-C5 -94°; C4-C5-C6-C7 37°; C8-C9-C10-F11 -15° | 0.03
3: H16-O1-O2-C3 104°; O1-O2-C3-C4 -70°; O2-C3-C4-C5 121°; C4-C5-C6-C7 -44°; C8-C9-C10-F11 -84° | 0.92
4: H16-O1-O2-C3 -104°; O1-O2-C3-C4 71°; O2-C3-C4-C5 -121°; C4-C5-C6-C7 43°; C8-C9-C10-F11 52° | 0.97
5: H16-O1-O2-C3 106°; O1-O2-C3-C4 -66°; O2-C3-C4-C5 -90°; C4-C5-C6-C7 -143°; C8-C9-C10-F11 45° | 1.69

## CC(C)C/C=N/CC(F)(F)F

1: C1-C2-C4-C5 -63°; C2-C4-C5-N6 117°; C5-N6-C7-C8 118°; N6-C7-C8-F9 -61° | 0.00
2: C1-C2-C4-C5 -70°; C2-C4-C5-N6 -9°; C5-N6-C7-C8 -122°; N6-C7-C8-F9 -61° | 1.27
3: C1-C2-C4-C5 -63°; C2-C4-C5-N6 120°; C5-N6-C7-C8 -122°; N6-C7-C8-F9 62° | 1.42
4: C1-C2-C4-C5 -166°; C2-C4-C5-N6 7°; C5-N6-C7-C8 -122°; N6-C7-C8-F9 61° | 1.93
5: C1-C2-C4-C5 57°; C2-C4-C5-N6 107°; C5-N6-C7-C8 118°; N6-C7-C8-F9 60° | 3.72

## NC[C@H](CO)c1ccc(N)cc1

1: H13-N1-C2-C3 -177°; N1-C2-C3-C4 67°; C2-C3-C4-O5 -58°; C3-C4-O5-H20 34°; C2-C3-C6-C7 101°; hydrogen bond O5-H···N1 1.92 Å | 0.00
2: H13-N1-C2-C3 -62°; N1-C2-C3-C4 -174°; C2-C3-C4-O5 177°; C3-C4-O5-H20 53°; C2-C3-C6-C7 -120° | 6.52
3: H13-N1-C2-C3 -177°; N1-C2-C3-C4 49°; C2-C3-C4-O5 43°; C3-C4-O5-H20 -74°; C2-C3-C6-C7 -99° | 8.83
4: H13-N1-C2-C3 59°; N1-C2-C3-C4 -178°; C2-C3-C4-O5 -65°; C3-C4-O5-H20 -63°; C2-C3-C6-C7 -139° | 8.94
5: H13-N1-C2-C3 -67°; N1-C2-C3-C4 -61°; C2-C3-C4-O5 176°; C3-C4-O5-H20 53°; C2-C3-C6-C7 -118° | 9.35

## C[C@H](C=O)[Si](C)(C)C

1: C1-C2-C3-O4 -21°; C1-C2-Si5-C6 178° | 0.00
2: C1-C2-C3-O4 152°; C1-C2-Si5-C6 70° | 3.18
3: C1-C2-C3-O4 151°; C1-C2-Si5-C6 -58° | 3.40

## C[Si](C)(C)N1CC[C@H]2NCC[C@@H]21

1: C1-Si2-N5-C6 -77° | 0.00
2: C1-Si2-N5-C6 75° | 3.71